**Computed conformers (isolated molecules, atoms numbered as in the SMILES, hydrogens last, ±0.004 eV)**

c1ccc2cc(/N=N/[C@H]3CCCC[C@H]4CSCC[C@H]43)ccc2c1:

conformer: shape | ΔE (eV)
1: C5-C6-N7-N8 -173°; N7-N8-C9-C10 -6°; C13 on C14 axial; C9 on C19 equatorial | 0.000
2: C5-C6-N7-N8 -7°; N7-N8-C9-C10 131°; C13 on C14 axial; C9 on C19 equatorial | 0.009
3: C5-C6-N7-N8 18°; N7-N8-C9-C10 133°; C13 on C14 axial; C9 on C19 equatorial | 0.009
4: C5-C6-N7-N8 177°; N7-N8-C9-C10 107°; C13 on C14 equatorial; C9 on C19 axial | 0.018
5: C5-C6-N7-N8 -16°; N7-N8-C9-C10 -9°; C13 on C14 axial; C9 on C19 equatorial | 0.045

c1ccc2cc(/N=N/[C@H]3CCCC[C@@H]4CSCC[C@H]43)ccc2c1:

1: C5-C6-N7-N8 -175°; N7-N8-C9-C10 113° | 0.000
2: C5-C6-N7-N8 -173°; N7-N8-C9-C10 123° | 0.038
3: C5-C6-N7-N8 -11°; N7-N8-C9-C10 109° | 0.046
4: C5-C6-N7-N8 21°; N7-N8-C9-C10 123° | 0.111
5: C5-C6-N7-N8 179°; N7-N8-C9-C10 114° | 0.116